Enthalpies of isomers, calculated (isolated molecules, 298.15 K)

**C13H13ClN4O4 (±0.9 kcal/mol)**

isomer,relative enthalpy (kcal/mol)
CO/N=C/c1cnnc(O[C@@H](Cl)COc2ccccc2O)n1,22.1
C#Cc1nc(OC(=O)[C@@]2(OCC)NCO[C@@H](Cl)[C@H]2C#N)c[nH]1,0.0

**C12H11F3O2 (±0.3 kcal/mol)**

isomer,relative enthalpy (kcal/mol)
CC(=O)OC/C=C\c1cccc(C(F)(F)F)c1,1.5
CC(=O)OC/C=C/c1cccc(C(F)(F)F)c1,0.0

**C11H20N4O4S2 (±0.3 kcal/mol)**

isomer,relative enthalpy (kcal/mol)
O=[N+]([O-])[C@@]12CCC[C@H]1[C@@H](NS(=O)(=O)C1NCCN1)CCS2,3.1
O=[N+]([O-])[C@@]12CCC[C@H]1[C@H](NS(=O)(=O)C1NCCN1)CCS2,1.7
O=[N+]([O-])[C@@]12CCC[C@@H]1[C@@H](NS(=O)(=O)C1NCCN1)CCS2,0.6
O=[N+]([O-])[C@@]12CCC[C@@H]1[C@H](NS(=O)(=O)C1NCCN1)CCS2,0.0

**C6H9F5N2O2 (±0.2 kcal/mol)**

isomer,relative enthalpy (kcal/mol)
NC(F)(F)[N@@]1C[C@@]1(CCO)OC(F)(F)F,1.8
NC(F)(F)[N@@]1C[C@]1(CCO)OC(F)(F)F,0.0

**C13H13FN2O2S (±0.3 kcal/mol)**

isomer,relative enthalpy (kcal/mol)
N#C[C@@](O)(c1cccc(C(N)=O)c1)[C@@H]1CSC[C@H]1F,1.7
N#C[C@@](O)(c1cccc(C(N)=O)c1)[C@H]1CSC[C@H]1F,1.5
N#C[C@@](O)(c1cccc(C(N)=O)c1)[C@H]1CSC[C@@H]1F,0.5
N#C[C@@](O)(c1cccc(C(N)=O)c1)[C@@H]1CSC[C@@H]1F,0.0

**C20H33NO3 (±0.3 kcal/mol)**

isomer,relative enthalpy (kcal/mol)
C#C[C@@H](CC1CCNCC1)[C@@H]1CCCC[C@H]([C@H](O)[C@@H]2CCOO2)C1,3.0
C#C[C@@H](CC1CCNCC1)[C@@H]1CCCC[C@@H]([C@H](O)[C@@H]2CCOO2)C1,2.1
C#C[C@@H](CC1CCNCC1)[C@@H]1CCCC[C@H]([C@@H](O)[C@@H]2CCOO2)C1,0.9
C#C[C@@H](CC1CCNCC1)[C@H]1CCCC[C@@H]([C@@H](O)[C@H]2CCOO2)C1,0.0